## Effects of one substituent, computed (gas phase, 298.15 K, ±0.5 kcal/mol)

### Bond dissociation enthalpy

substituent: molecule; product; bond dissociation enthalpy (kcal/mol)
hydroxy: Oc1ccc2c(O)c[nH]c2c1; OC1=C[N]c2cc(O)ccc21 + [H]; 82.2
carbamoyl: NC(=O)c1ccc2c(O)c[nH]c2c1; NC(=O)c1ccc2c(c1)[N]C=C2O + [H]; 84.5
carboxy: O=C(O)c1ccc2c(O)c[nH]c2c1; O=C(O)c1ccc2c(c1)[N]C=C2O + [H]; 84.9
formyl: O=Cc1ccc2c(O)c[nH]c2c1; O=Cc1ccc2c(c1)[N]C=C2O + [H]; 84.9
cyano: N#Cc1ccc2c(O)c[nH]c2c1; N#Cc1ccc2c(c1)[N]C=C2O + [H]; 85.0

substituent: molecule; product; bond dissociation enthalpy (kcal/mol)
vinyl: C=CCCC(=O)O; [CH2]C=C + [CH2]C(=O)O; 71.5
tert-butyl: CC(C)(C)CCC(=O)O; [CH2]C(C)(C)C + [CH2]C(=O)O; 85.9
methylsulfinyl: CS(=O)CCC(=O)O; [CH2]S(C)=O + [CH2]C(=O)O; 86.0
silyl: O=C(O)CC[SiH3]; [CH2]C(=O)O + [CH2][SiH3]; 83.1
2-furyl: O=C(O)CCc1ccco1; [CH2]C(=O)O + [CH2]c1ccco1; 71.1

### Exchange of bromine for amino with N

substituent: molecule; product; reaction enthalpy (kcal/mol)
propargyl: C#CCCCC(Br)c1cccs1; C#CCCCC(N)c1cccs1 + Br; 4.1
acetyl: CC(=O)CCC(Br)c1cccs1; CC(=O)CCC(N)c1cccs1 + Br; 4.6
H: CCC(Br)c1cccs1; CCC(N)c1cccs1 + Br; 4.6
4-methoxyphenyl: COc1ccc(CCC(Br)c2cccs2)cc1; COc1ccc(CCC(N)c2cccs2)cc1 + Br; 5.4
trimethylsilyl: C[Si](C)(C)CCC(Br)c1cccs1; C[Si](C)(C)CCC(N)c1cccs1 + Br; 5.0